Calculated reaction enthalpies from bond strengths (isolated molecules, 298.15 K, bond dissociation enthalpies in kJ/mol, machine-learned potential, ±3 kJ/mol)

CC(=O)c1ccc2ccc(S)nc2c1 + BrBr (bromine) → Sc1ccc2ccc(Br)cc2n1 + CC(=O)Br: ΔH -29.9 kJ/mol
  broken: C-C in CC(=O)c1ccc2ccc(S)nc2c1 410.5, Br-Br in BrBr (bromine) 192.5
  formed: C-Br in Sc1ccc2ccc(Br)cc2n1 342.9, C-Br in CC(=O)Br 290.0